Conformers of COCC(=O)NCCc1ccccc1, computed (isolated molecules, atoms numbered as in the SMILES, hydrogens last, from a machine-learned potential, ±0.4 kJ/mol):

| conformer | shape | relative energy (kJ/mol) |
| --- | --- | --- |
| 1 | C1-O2-C3-C4 -83°; O2-C3-C4-O5 166°; C3-C4-N6-C7 179°; C4-N6-C7-C8 -70°; N6-C7-C8-C9 -54° | 0.00 |
| 2 | C1-O2-C3-C4 -85°; O2-C3-C4-O5 169°; C3-C4-N6-C7 180°; C4-N6-C7-C8 -68°; N6-C7-C8-C9 -54° | 0.00 |
| 3 | C1-O2-C3-C4 -177°; O2-C3-C4-O5 177°; C3-C4-N6-C7 174°; C4-N6-C7-C8 -83°; N6-C7-C8-C9 -60° | 0.07 |
| 4 | C1-O2-C3-C4 -180°; O2-C3-C4-O5 -178°; C3-C4-N6-C7 -179°; C4-N6-C7-C8 81°; N6-C7-C8-C9 -177° | 1.96 |
| 5 | C1-O2-C3-C4 -82°; O2-C3-C4-O5 167°; C3-C4-N6-C7 -174°; C4-N6-C7-C8 78°; N6-C7-C8-C9 61° | 2.17 |